# Conformers (calculated, isolated molecules, atoms numbered as in the SMILES, hydrogens last, ±0.4 kJ/mol)

## C=CO[C@@H](/C=C/C)OC(F)(F)F

{"conformer": "1", "shape": "C1-C2-O3-C4 172°; C2-O3-C4-C5 170°; O3-C4-C5-C6 -128°; O3-C4-O8-C9 136°; C4-O8-C9-F10 57°", "energy_above_the_lowest_kj_per_mol": 0.0}
{"conformer": "2", "shape": "C1-C2-O3-C4 -179°; C2-O3-C4-C5 -58°; O3-C4-C5-C6 133°; O3-C4-O8-C9 86°; C4-O8-C9-F10 62°", "energy_above_the_lowest_kj_per_mol": 0.2}
{"conformer": "3", "shape": "C1-C2-O3-C4 173°; C2-O3-C4-C5 169°; O3-C4-C5-C6 -6°; O3-C4-O8-C9 135°; C4-O8-C9-F10 57°", "energy_above_the_lowest_kj_per_mol": 1.8}
{"conformer": "4", "shape": "C1-C2-O3-C4 -7°; C2-O3-C4-C5 88°; O3-C4-C5-C6 -126°; O3-C4-O8-C9 92°; C4-O8-C9-F10 65°", "energy_above_the_lowest_kj_per_mol": 2.6}
{"conformer": "5", "shape": "C1-C2-O3-C4 10°; C2-O3-C4-C5 163°; O3-C4-C5-C6 -1°; O3-C4-O8-C9 -76°; C4-O8-C9-F10 -78°", "energy_above_the_lowest_kj_per_mol": 3.0}

## C=CO[C@@H](/C=C/C)[S@](C)=O

{"conformer": "1", "shape": "C1-C2-O3-C4 6°; C2-O3-C4-C5 156°; O3-C4-C5-C6 -4°; O3-C4-S8-C9 -65°", "energy_above_the_lowest_kj_per_mol": 0.0}
{"conformer": "2", "shape": "C1-C2-O3-C4 169°; C2-O3-C4-C5 161°; O3-C4-C5-C6 -4°; O3-C4-S8-C9 -64°", "energy_above_the_lowest_kj_per_mol": 1.5}
{"conformer": "3", "shape": "C1-C2-O3-C4 173°; C2-O3-C4-C5 163°; O3-C4-C5-C6 -159°; O3-C4-S8-C9 -69°", "energy_above_the_lowest_kj_per_mol": 2.8}
{"conformer": "4", "shape": "C1-C2-O3-C4 -175°; C2-O3-C4-C5 85°; O3-C4-C5-C6 1°; O3-C4-S8-C9 -63°", "energy_above_the_lowest_kj_per_mol": 4.0}
{"conformer": "5", "shape": "C1-C2-O3-C4 -170°; C2-O3-C4-C5 76°; O3-C4-C5-C6 -158°; O3-C4-S8-C9 -68°", "energy_above_the_lowest_kj_per_mol": 6.7}